**Calculated effects of one substituent (isolated molecules, 298.15 K, ±0.6 kcal/mol)**

Bond dissociation enthalpy

substituent    molecule                           product                                    bond dissociation enthalpy (kcal/mol)
tert-butyl     CC(C)(C)CC(=O)Nc1cccc(C(C)(C)C)c1  CC(C)(C)CC(=O)Nc1c[c]cc(C(C)(C)C)c1 + [H]  112.5
hydroxymethyl  CC(C)(C)CC(=O)Nc1cccc(CO)c1        CC(C)(C)CC(=O)Nc1c[c]cc(CO)c1 + [H]        112.6
amino          CC(C)(C)CC(=O)Nc1cccc(N)c1         CC(C)(C)CC(=O)Nc1c[c]cc(N)c1 + [H]         112.6
chloro         CC(C)(C)CC(=O)Nc1cccc(Cl)c1        CC(C)(C)CC(=O)Nc1c[c]cc(Cl)c1 + [H]        112.8
mercapto       CC(C)(C)CC(=O)Nc1cccc(S)c1         CC(C)(C)CC(=O)Nc1c[c]cc(S)c1 + [H]         112.9

substituent  molecule                     product                              bond dissociation enthalpy (kcal/mol)
methyl       CC(C=O)Cc1ccc(C#N)cc1        CC([C]=O)Cc1ccc(C#N)cc1 + [H]        89.4
cyclopropyl  N#Cc1ccc(CC(C=O)C2CC2)cc1    N#Cc1ccc(CC([C]=O)C2CC2)cc1 + [H]    89.6
carboxy      N#Cc1ccc(CC(C=O)C(=O)O)cc1   N#Cc1ccc(CC([C]=O)C(=O)O)cc1 + [H]   90.2
isopropenyl  C=C(C)C(C=O)Cc1ccc(C#N)cc1   C=C(C)C([C]=O)Cc1ccc(C#N)cc1 + [H]   90.3
2-thienyl    N#Cc1ccc(CC(C=O)c2cccs2)cc1  N#Cc1ccc(CC([C]=O)c2cccs2)cc1 + [H]  90.4

Proton affinity

substituent    molecule             product                  proton affinity (kcal/mol)
mercapto       N#Cc1ccnc(S)c1       N#Cc1cc[nH+]c(S)c1       209.0
carbamoyl      N#Cc1ccnc(C(N)=O)c1  N#Cc1cc[nH+]c(C(N)=O)c1  209.3
methoxy        COc1cc(C#N)ccn1      COc1cc(C#N)cc[nH+]1      212.0
isopropyl      CC(C)c1cc(C#N)ccn1   CC(C)c1cc(C#N)cc[nH+]1   216.7
hydroxymethyl  N#Cc1ccnc(CO)c1      N#Cc1cc[nH+]c(CO)c1      217.1